Conformers of O[C@H]([C@H]1C[C@@H]2CCCS[C@@H]2C1)N1CCc2nocc21 (calculated, gas phase, atoms numbered as in the SMILES, hydrogens last, ±0.1 kcal/mol)

conformer	shape	energy above the lowest (kcal/mol)
1	H20-O1-C2-C3 57°; O1-C2-C3-C4 62°; O1-C2-N12-C13 -60°; C4 on C5 axial; C11 on C10 equatorial	0.00
2	H20-O1-C2-C3 -49°; O1-C2-C3-C4 67°; O1-C2-N12-C13 -62°; C4 on C5 axial; C11 on C10 equatorial	1.79
3	H20-O1-C2-C3 174°; O1-C2-C3-C4 62°; O1-C2-N12-C13 74°; C4 on C5 axial; C11 on C10 equatorial	2.24
4	H20-O1-C2-C3 -179°; O1-C2-C3-C4 -42°; O1-C2-N12-C13 71°; C4 on C5 axial; C11 on C10 equatorial	2.45
5	H20-O1-C2-C3 69°; O1-C2-C3-C4 46°; O1-C2-N12-C13 178°; C4 on C5 axial; C11 on C10 equatorial	3.31